Calculated proton affinities (gas phase, 298.15 K, machine-learned potential, ±1.9 kJ/mol)

BCCCO

| ion formed | atom | proton affinity (kJ/mol) |
| --- | --- | --- |
| BCCC[OH2+] | O | 782 |

c1coc(C2CN2)c1

| ion formed | atom | proton affinity (kJ/mol) |
| --- | --- | --- |
| c1coc(C2C[NH2+]2)c1 | N | 925 |

C=C(C)BCCC#N

| ion formed | atom | proton affinity (kJ/mol) |
| --- | --- | --- |
| C=C(C)BCCC#[NH+] | N | 811 |